## Conformers (calculated, gas phase, atoms numbered as in the SMILES, hydrogens last, machine-learned potential, ±0.4 kJ/mol)

### CC(=O)O/C=C\[C@H]1C[C@H]1P(C)C

conformer,shape,energy above the lowest (kJ/mol)
1,C1-C2-O4-C5 180°; C2-O4-C5-C6 178°; C5-C6-C7-C8 151°; C8-C9-P10-C11 -99°,0.00
2,C1-C2-O4-C5 179°; C2-O4-C5-C6 178°; C5-C6-C7-C8 152°; C8-C9-P10-C11 158°,0.03
3,C1-C2-O4-C5 -180°; C2-O4-C5-C6 -178°; C5-C6-C7-C8 149°; C8-C9-P10-C11 161°,0.08
4,C1-C2-O4-C5 -178°; C2-O4-C5-C6 -178°; C5-C6-C7-C8 62°; C8-C9-P10-C11 -94°,10.60

### CC(=O)O/C=C\[C@H]1C[C@@H]1P(C)C

conformer,shape,energy above the lowest (kJ/mol)
1,C1-C2-O4-C5 179°; C2-O4-C5-C6 179°; C5-C6-C7-C8 150°; C8-C9-P10-C11 -162°,0.00
2,C1-C2-O4-C5 -178°; C2-O4-C5-C6 -176°; C5-C6-C7-C8 150°; C8-C9-P10-C11 98°,0.11
3,C1-C2-O4-C5 179°; C2-O4-C5-C6 177°; C5-C6-C7-C8 -140°; C8-C9-P10-C11 96°,6.26
4,C1-C2-O4-C5 -179°; C2-O4-C5-C6 -177°; C5-C6-C7-C8 70°; C8-C9-P10-C11 97°,10.28

### C=C[C@H]1Cc2nc(C#N)nc(S(N)(=O)=O)c2C1

conformer,shape,energy above the lowest (kJ/mol)
1,C1-C2-C3-C4 122°; N10-C11-S12-N13 14°; C11-S12-N13-H24 69°,0.00
2,C1-C2-C3-C4 120°; N10-C11-S12-N13 -18°; C11-S12-N13-H24 -70°,0.53
3,C1-C2-C3-C4 122°; N10-C11-S12-N13 -18°; C11-S12-N13-H24 61°,2.69
4,C1-C2-C3-C4 6°; N10-C11-S12-N13 45°; C11-S12-N13-H24 124°,9.78

### CC(C)c1coc(C(=O)O)n1

conformer,shape,energy above the lowest (kJ/mol)
1,C1-C2-C4-C5 -119°; O6-C7-C8-O9 0°; C7-C8-O10-H20 0°; hydrogen bond O10-H···N11 2.15 Å,0.00
2,C1-C2-C4-C5 4°; O6-C7-C8-O9 1°; C7-C8-O10-H20 180°,4.81
3,C1-C2-C4-C5 118°; O6-C7-C8-O9 0°; C7-C8-O10-H20 180°,5.16
4,C1-C2-C4-C5 62°; O6-C7-C8-O9 0°; C7-C8-O10-H20 0°; hydrogen bond O10-H···N11 2.16 Å,6.40
5,C1-C2-C4-C5 -118°; O6-C7-C8-O9 -180°; C7-C8-O10-H20 -180°,7.79

### O=C(C[C@H]1CO1)SC[C@@H]1CO1

conformer,shape,energy above the lowest (kJ/mol)
1,O1-C2-C3-C4 47°; C2-C3-C4-C5 95°; O1-C2-S7-C8 2°; C2-S7-C8-C9 86°; S7-C8-C9-C10 -99°,0.00
2,O1-C2-C3-C4 70°; C2-C3-C4-C5 93°; O1-C2-S7-C8 -1°; C2-S7-C8-C9 -79°; S7-C8-C9-C10 -88°,1.13
3,O1-C2-C3-C4 -4°; C2-C3-C4-C5 97°; O1-C2-S7-C8 1°; C2-S7-C8-C9 87°; S7-C8-C9-C10 -100°,1.48
4,O1-C2-C3-C4 3°; C2-C3-C4-C5 93°; O1-C2-S7-C8 0°; C2-S7-C8-C9 -80°; S7-C8-C9-C10 -91°,2.66
5,O1-C2-C3-C4 -36°; C2-C3-C4-C5 90°; O1-C2-S7-C8 -2°; C2-S7-C8-C9 -79°; S7-C8-C9-C10 -91°,2.86

### C[C@H](OB(OC#N)c1cn(C=O)cn1)[C@@H](C#N)[N+](=O)[O-]

conformer,shape,energy above the lowest (kJ/mol)
1,C1-C2-O3-B4 107°; C2-O3-B4-O5 -17°; O3-B4-O5-C6 -12°; O3-B4-C8-C9 -7°; C9-N10-C11-O12 0°,0.00
2,C1-C2-O3-B4 126°; C2-O3-B4-O5 -173°; O3-B4-O5-C6 2°; O3-B4-C8-C9 30°; C9-N10-C11-O12 -1°,3.52
3,C1-C2-O3-B4 121°; C2-O3-B4-O5 -26°; O3-B4-O5-C6 -15°; O3-B4-C8-C9 172°; C9-N10-C11-O12 -180°,4.66